# Geometry and vibrations, calculated (gas phase, Å, at the energy minimum)

## C[C@H]1c2cnc(C#N)cc2C[C@]1(CCO)NC(=O)[C@H]1CCC[C@@H]1N, C18H24N4O2

Frequencies (harmonic, cm-1): 20, 28, 48, 71, 78, 93, 107, 127, 150, 158, 167, 178, 185, 214, 224, 256, 274, 285, 289, 299, 331, 339, 346, 370, 382, 422, 434, 454, 460, 493, 503, 532, 548, 556, 605, 621, 627, 633, 649, 686, 730, 736, 765, 770, 776, 809, 832, 858, 879, 894, 896, 924, 929, 931, 942, 946, 956, 965, 992, 1016, 1023, 1047, 1051, 1095, 1100, 1102, 1112, 1117, 1128, 1136, 1140, 1151, 1183, 1189, 1202, 1224, 1229, 1236, 1257, 1266, 1276, 1280, 1293, 1302, 1303, 1311, 1331, 1342, 1346, 1348, 1352, 1358, 1382, 1395, 1404, 1411, 1416, 1427, 1452, 1475, 1482, 1493, 1499, 1500, 1511, 1512, 1518, 1521, 1604, 1609, 1647, 1653, 1725, 2284, 3014, 3020, 3023, 3030, 3034, 3036, 3049, 3050, 3072, 3078, 3091, 3097, 3098, 3103, 3112, 3127, 3133, 3142, 3172, 3199, 3435, 3482, 3570, 3698
Zero-point energy: 256.5 kcal/mol
Entropy at 298.15 K (vibrations below 60 cm^-1 counted as 60): 638.4 J/(mol K)
Rotational constants (GHz): 0.291, 0.219, 0.149

48
C[C@H]1c2cnc(C#N)cc2C[C@]1(CCO)NC(=O)[C@H]1CCC[C@@H]1N
H -1.49 -2.88 -2.39
H -3.37 0.62 0.48
O 1.05 3.82 -0.85
C 1.70 0.15 3.28
H 0.74 -1.01 -2.58
H -0.31 -1.19 1.61
C 1.19 0.76 0.82
C 1.65 -0.31 1.81
H -1.79 1.97 -3.04
H 1.12 -0.98 5.07
H 2.54 3.57 -2.20
H -0.23 -0.43 4.09
H 0.67 2.34 -3.12
H 1.92 -2.92 0.87
C 0.35 0.91 -1.56
N -3.50 -1.33 -0.16
C 0.81 -2.09 3.20
N -4.05 -4.63 -0.91
H 2.64 -0.64 1.48
C 0.72 -1.54 1.78
H -0.32 0.08 -3.46
C 1.26 1.87 -2.33
O 0.96 1.91 1.16
C -2.93 -0.12 -0.17
H 1.37 1.19 3.36
H -0.91 1.95 -0.10
C -2.97 -2.26 -0.96
H 2.03 1.27 -2.82
C -1.28 -0.82 -1.76
C 0.79 -0.82 4.05
H 0.34 -3.14 0.56
C -3.59 -3.56 -0.92
H 0.86 3.38 -0.01
H 2.72 0.10 3.65
N 1.05 -2.43 0.67
C -1.86 -2.07 -1.79
H -2.71 2.64 -1.69
H -1.14 3.34 -2.11
H 0.01 -2.79 3.43
C -1.81 0.17 -0.94
C -1.70 2.41 -2.04
H 2.64 2.50 -0.80
H 1.76 -2.61 3.32
C -1.02 1.45 -1.06
C 1.95 2.95 -1.52
N 1.06 0.28 -0.43
C -0.06 -0.28 -2.46
H 1.18 -0.73 -0.49

## C[C@H]1c2cnc(C#N)cc2C[C@]1(CCO)NC(=O)[C@@H]1CCC[C@H]1N, C18H24N4O2

Frequencies (harmonic, cm-1): 13, 27, 41, 53, 77, 87, 105, 124, 142, 162, 169, 183, 188, 200, 227, 244, 265, 280, 288, 313, 329, 331, 344, 369, 374, 422, 436, 451, 463, 492, 505, 530, 552, 556, 587, 612, 623, 643, 655, 692, 731, 757, 761, 774, 788, 808, 822, 853, 870, 892, 896, 920, 932, 935, 943, 948, 955, 971, 994, 1021, 1026, 1047, 1053, 1089, 1097, 1100, 1110, 1119, 1128, 1139, 1147, 1154, 1189, 1193, 1205, 1224, 1233, 1237, 1248, 1266, 1276, 1286, 1296, 1304, 1309, 1312, 1326, 1339, 1345, 1350, 1351, 1359, 1382, 1395, 1405, 1411, 1416, 1428, 1454, 1476, 1482, 1495, 1499, 1503, 1510, 1513, 1521, 1523, 1605, 1612, 1647, 1655, 1716, 2284, 3002, 3016, 3020, 3025, 3032, 3033, 3046, 3055, 3077, 3082, 3089, 3094, 3095, 3102, 3111, 3124, 3132, 3142, 3173, 3200, 3416, 3483, 3572, 3688
Zero-point energy: 256.4 kcal/mol
Entropy at 298.15 K (vibrations below 60 cm^-1 counted as 60): 643.0 J/(mol K)
Rotational constants (GHz): 0.301, 0.180, 0.133

48
C[C@H]1c2cnc(C#N)cc2C[C@]1(CCO)NC(=O)[C@@H]1CCC[C@H]1N
H 2.84 0.56 1.58
H -1.05 -4.43 -1.05
H -1.07 -2.04 -2.99
N -1.01 -1.85 -2.00
H 0.63 1.12 1.96
C 2.02 1.91 -0.72
H -3.40 2.25 -1.41
H -0.21 3.17 -1.24
C -3.01 2.12 -0.41
C 3.24 1.17 -0.18
H 0.49 4.01 0.98
H 0.86 -5.60 -0.06
H -1.90 1.62 3.22
N -3.50 1.82 1.95
C 1.03 -4.60 -0.45
C -3.88 1.99 0.68
H -0.20 -0.27 -1.11
C 0.85 -0.98 0.43
O 3.39 1.26 1.22
H -0.76 -2.32 0.53
C 0.27 1.86 1.26
H 4.13 1.60 -0.64
C 1.03 -3.53 0.66
H -0.60 1.63 -2.00
C -0.05 -4.15 -1.42
H 1.87 3.23 1.77
O 1.61 -0.84 1.38
H 1.99 -4.61 -0.96
N 0.44 0.02 -0.38
C -1.66 2.05 -0.13
H 2.14 2.98 -0.52
C 0.65 1.47 -0.20
H 0.37 3.50 2.66
H 0.05 -4.58 -2.42
H 0.56 -3.89 1.57
C 0.07 -2.63 -1.40
H 2.04 -3.22 0.93
N -6.44 2.07 0.19
H 3.20 0.12 -0.49
H -1.90 -2.14 -1.60
H 0.99 -2.35 -1.92
C -5.31 2.03 0.44
C -1.24 1.88 1.18
H 2.02 1.79 -1.81
C 0.79 3.24 1.69
C -0.47 2.13 -1.04
C -2.18 1.77 2.18
C 0.24 -2.33 0.09